Conformers, computed (gas phase, atoms numbered as in the SMILES, hydrogens last, from a machine-learned potential, ±0.4 kJ/mol)

**CN(C)[C@@H]1CCC[C@H]2[C@@H](C1)C[C@@H]2Br**

{"conformer": "1", "shape": "C1-N2-C4-C5 -157°", "relative_energy_kj_per_mol": 0.0}
{"conformer": "2", "shape": "C1-N2-C4-C5 -163°", "relative_energy_kj_per_mol": 4.3}
{"conformer": "3", "shape": "C1-N2-C4-C5 57°", "relative_energy_kj_per_mol": 4.6}
{"conformer": "4", "shape": "C1-N2-C4-C5 -37°", "relative_energy_kj_per_mol": 6.1}
{"conformer": "5", "shape": "C1-N2-C4-C5 -157°", "relative_energy_kj_per_mol": 7.0}

**NCc1cccc(NCCc2ccccc2)c1**

{"conformer": "1", "shape": "H18-N1-C2-C3 -57°; N1-C2-C3-C4 91°; C6-C7-N8-C9 28°; C7-N8-C9-C10 63°; N8-C9-C10-C11 59°", "relative_energy_kj_per_mol": 0.0}
{"conformer": "2", "shape": "H18-N1-C2-C3 62°; N1-C2-C3-C4 46°; C6-C7-N8-C9 -27°; C7-N8-C9-C10 -62°; N8-C9-C10-C11 -58°", "relative_energy_kj_per_mol": 1.8}
{"conformer": "3", "shape": "H18-N1-C2-C3 65°; N1-C2-C3-C4 41°; C6-C7-N8-C9 -153°; C7-N8-C9-C10 62°; N8-C9-C10-C11 58°", "relative_energy_kj_per_mol": 1.9}
{"conformer": "4", "shape": "H18-N1-C2-C3 57°; N1-C2-C3-C4 86°; C6-C7-N8-C9 21°; C7-N8-C9-C10 173°; N8-C9-C10-C11 -60°", "relative_energy_kj_per_mol": 2.5}
{"conformer": "5", "shape": "H18-N1-C2-C3 -57°; N1-C2-C3-C4 -86°; C6-C7-N8-C9 20°; C7-N8-C9-C10 172°; N8-C9-C10-C11 -60°", "relative_energy_kj_per_mol": 2.6}

**OC(O)(Cc1ccc(Cl)cc1)C(F)F**

{"conformer": "1", "shape": "H15-O1-C2-O3 58°; O1-C2-O3-H16 66°; O1-C2-C4-C5 -70°; C2-C4-C5-C6 -97°; O1-C2-C12-F13 49°", "relative_energy_kj_per_mol": 0.0}
{"conformer": "2", "shape": "H15-O1-C2-O3 -77°; O1-C2-O3-H16 -37°; O1-C2-C4-C5 -52°; C2-C4-C5-C6 96°; O1-C2-C12-F13 -64°", "relative_energy_kj_per_mol": 3.8}
{"conformer": "3", "shape": "H15-O1-C2-O3 65°; O1-C2-O3-H16 48°; O1-C2-C4-C5 176°; C2-C4-C5-C6 80°; O1-C2-C12-F13 48°", "relative_energy_kj_per_mol": 5.1}
{"conformer": "4", "shape": "H15-O1-C2-O3 -53°; O1-C2-O3-H16 162°; O1-C2-C4-C5 -65°; C2-C4-C5-C6 -105°; O1-C2-C12-F13 -174°", "relative_energy_kj_per_mol": 7.9}

**CCc1cccc(/C=C/CC(C)C)c1**

{"conformer": "1", "shape": "C1-C2-C3-C4 88°; C6-C7-C8-C9 -12°; C8-C9-C10-C11 118°; C9-C10-C11-C12 -64°", "relative_energy_kj_per_mol": 0.0}
{"conformer": "2", "shape": "C1-C2-C3-C4 83°; C6-C7-C8-C9 166°; C8-C9-C10-C11 118°; C9-C10-C11-C12 172°", "relative_energy_kj_per_mol": 0.0}
{"conformer": "3", "shape": "C1-C2-C3-C4 93°; C6-C7-C8-C9 11°; C8-C9-C10-C11 -120°; C9-C10-C11-C12 65°", "relative_energy_kj_per_mol": 0.1}
{"conformer": "4", "shape": "C1-C2-C3-C4 81°; C6-C7-C8-C9 168°; C8-C9-C10-C11 -119°; C9-C10-C11-C12 -174°", "relative_energy_kj_per_mol": 0.1}
{"conformer": "5", "shape": "C1-C2-C3-C4 80°; C6-C7-C8-C9 -161°; C8-C9-C10-C11 115°; C9-C10-C11-C12 62°", "relative_energy_kj_per_mol": 3.0}

**CCc1cccc(/C=C\CC(C)C)c1**

{"conformer": "1", "shape": "C1-C2-C3-C4 100°; C6-C7-C8-C9 -140°; C8-C9-C10-C11 133°; C9-C10-C11-C12 173°", "relative_energy_kj_per_mol": 0.0}
{"conformer": "2", "shape": "C1-C2-C3-C4 85°; C6-C7-C8-C9 141°; C8-C9-C10-C11 -135°; C9-C10-C11-C12 -174°", "relative_energy_kj_per_mol": 0.5}
{"conformer": "3", "shape": "C1-C2-C3-C4 84°; C6-C7-C8-C9 40°; C8-C9-C10-C11 134°; C9-C10-C11-C12 173°", "relative_energy_kj_per_mol": 0.8}

**CS(=O)(=O)CC(=N)CC#N**

{"conformer": "1", "shape": "C1-S2-C5-C6 -70°; S2-C5-C6-N7 94°; C5-C6-C8-C9 178°", "relative_energy_kj_per_mol": 0.0}
{"conformer": "2", "shape": "C1-S2-C5-C6 73°; S2-C5-C6-N7 -91°; C5-C6-C8-C9 61°", "relative_energy_kj_per_mol": 6.9}
{"conformer": "3", "shape": "C1-S2-C5-C6 61°; S2-C5-C6-N7 49°; C5-C6-C8-C9 58°; hydrogen bond N7-H···O4 2.19 Å", "relative_energy_kj_per_mol": 8.8}
{"conformer": "4", "shape": "C1-S2-C5-C6 -67°; S2-C5-C6-N7 98°; C5-C6-C8-C9 -60°", "relative_energy_kj_per_mol": 12.6}